## Calculated enthalpies of homolysis (gas phase, 298.15 K, machine-learned potential, ±0.6 kcal/mol)

### CC(C)n1cnc(C(F)(F)F)c1

| bond | radicals formed | enthalpy of homolysis (kcal/mol) |
| --- | --- | --- |
| C-C | methyl radical, [CH3] + C[CH]n1cnc(C(F)(F)F)c1 | 84.6 |
| C-N | isopropyl radical, C[CH]C + FC(F)(F)C1=C[N]C=N1 | 86.7 |
| C-H | C[C](C)n1cnc(C(F)(F)F)c1 + hydrogen atom, [H] | 93.2 |
| C-H | [CH2]C(C)n1cnc(C(F)(F)F)c1 + hydrogen atom, [H] | 102.6 |
| C-C | CC(C)n1c[c]nc1 + F[C](F)F | 115.7 |
| C-H | CC(C)n1[c]nc(C(F)(F)F)c1 + hydrogen atom, [H] | 117.6 |
| C-H | CC(C)n1[c]c(C(F)(F)F)nc1 + hydrogen atom, [H] | 121.0 |
| C-F | CC(C)n1cnc([C](F)F)c1 + fluorine atom, [F] | 122.0 |

### CC(C)n1cncc1NCc1ccc(N(N)B(O)O)cc1

| bond | radicals formed | enthalpy of homolysis (kcal/mol) |
| --- | --- | --- |
| C-N | CC(C)n1cncc1[NH] + [CH2]c1ccc(N(N)B(O)O)cc1 | 48.8 |
| N-N | CC(C)n1cncc1NCc1ccc([N]B(O)O)cc1 + amino radical, [NH2] | 62.9 |
| C-N | isopropyl radical, C[CH]C + NN(B(O)O)c1ccc(CNC2=CN=C[N]2)cc1 | 64.0 |
| N-H | CC(C)n1cncc1[N]Cc1ccc(N(N)B(O)O)cc1 + hydrogen atom, [H] | 78.0 |
| C-H | CC(C)n1cncc1N[CH]c1ccc(N(N)B(O)O)cc1 + hydrogen atom, [H] | 82.1 |
| N-H | CC(C)n1cncc1NCc1ccc(N([NH])B(O)O)cc1 + hydrogen atom, [H] | 82.3 |
| C-C | methyl radical, [CH3] + C[CH]n1cncc1NCc1ccc(N(N)B(O)O)cc1 | 83.0 |
| C-N | CC(C)n1cncc1NCc1cc[c]cc1 + N[N]B(O)O | 91.4 |
| C-H | C[C](C)n1cncc1NCc1ccc(N(N)B(O)O)cc1 + hydrogen atom, [H] | 94.4 |
| C-C | [CH2]Nc1cncn1C(C)C + NN(B(O)O)c1cc[c]cc1 | 97.5 |
| O-H | CC(C)n1cncc1NCc1ccc(N(N)B([O])O)cc1 + hydrogen atom, [H] | 98.3 |
| B-N | CC(C)n1cncc1NCc1ccc([N]N)cc1 + O[B]O | 99.6 |
| C-H | [CH2]C(C)n1cncc1NCc1ccc(N(N)B(O)O)cc1 + hydrogen atom, [H] | 102.2 |
| C-N | CC(C)n1[c]cnc1 + [NH]Cc1ccc(N(N)B(O)O)cc1 | 105.5 |
| C-H | CC(C)n1cncc1NCc1c[c]c(N(N)B(O)O)cc1 + hydrogen atom, [H] | 110.9 |
| C-H | CC(C)n1cncc1NCc1[c]cc(N(N)B(O)O)cc1 + hydrogen atom, [H] | 112.6 |
| C-H | CC(C)n1[c]ncc1NCc1ccc(N(N)B(O)O)cc1 + hydrogen atom, [H] | 115.1 |
| C-H | CC(C)n1cn[c]c1NCc1ccc(N(N)B(O)O)cc1 + hydrogen atom, [H] | 116.9 |
| B-O | CC(C)n1cncc1NCc1ccc(N(N)[B]O)cc1 + hydroxyl radical, [OH] | 147.6 |